Geometry (computed, isolated molecules, Å, at the energy minimum)

**O=C[SiH2]OCc1ccncc1, C7H9NO2Si**

Rotational constants (GHz): 1.684, 0.667, 0.584

20
O=C[SiH2]OCc1ccncc1
O -2.789 0.244 -1.085
C -2.371 -0.834 -1.472
Si -1.239 -1.919 -0.380
O -1.157 -1.325 1.133
C -0.836 0.018 1.499
C 0.370 0.523 0.759
C 1.645 0.054 1.066
C 2.726 0.507 0.324
N 2.620 1.380 -0.685
C 1.397 1.827 -0.969
C 0.250 1.433 -0.285
H -2.650 -1.176 -2.491
H 0.065 -1.984 -1.070
H -1.823 -3.265 -0.275
H -0.642 0.001 2.570
H -1.695 0.657 1.300
H 1.793 -0.655 1.870
H 3.726 0.159 0.546
H 1.328 2.534 -1.785
H -0.719 1.822 -0.566

**O=[N+]([O-])[SiH2]OCO, CH5NO4Si**

Rotational constants (GHz): 3.832, 1.694, 1.327

12
O=[N+]([O-])[SiH2]OCO
O -2.265 1.459 -1.188
N -1.545 0.563 -0.753
O -1.683 -0.629 -1.042
Si -0.215 1.181 0.390
O 0.425 -0.058 1.198
C 1.186 -1.094 0.584
O 1.113 -1.029 -0.800
H -0.944 2.003 1.348
H 0.668 1.924 -0.508
H 0.800 -2.033 0.975
H 2.228 -0.960 0.859
H 0.233 -1.326 -1.066

**O=[N+]([O-])[SiH2]OCS, CH5NO3SSi**

Rotational constants (GHz): 2.924, 1.223, 1.034

12
O=[N+]([O-])[SiH2]OCS
O -1.612 -0.077 1.171
N -0.907 0.931 1.245
O -1.246 1.976 1.798
Si 0.782 0.974 0.490
O 1.186 -0.515 0.030
C 0.504 -1.410 -0.832
S -0.566 -0.634 -2.059
H 1.669 1.348 1.586
H 0.653 1.986 -0.556
H -0.087 -2.092 -0.228
H 1.258 -1.961 -1.386
H -1.634 -0.528 -1.260

**O=[N+]([O-])[SiH2]OCc1ccc(F)cc1, C7H8FNO3Si**

Rotational constants (GHz): 1.216, 0.421, 0.371

21
O=[N+]([O-])[SiH2]OCc1ccc(F)cc1
O 3.229 -0.596 -2.152
N 2.194 -1.102 -1.720
O 1.269 -1.502 -2.426
Si 2.097 -1.202 0.125
O 0.805 -2.059 0.547
C -0.575 -1.777 0.253
C -0.875 -0.309 0.304
C -0.947 0.441 -0.869
C -1.164 1.814 -0.823
C -1.305 2.416 0.413
F -1.515 3.739 0.469
C -1.241 1.703 1.599
C -1.027 0.334 1.533
H 3.288 -1.945 0.522
H 2.096 0.209 0.516
H -1.150 -2.319 1.000
H -0.795 -2.181 -0.733
H -0.823 -0.051 -1.825
H -1.224 2.411 -1.721
H -1.363 2.219 2.540
H -0.974 -0.243 2.447